## Calculated electron affinities of radicals (isolated molecules, 298.15 K, ±2 kJ/mol)

radical: anion | electron affinity (kJ/mol)
- [CH2]C(=O)CC(N)COC(C)=O: [CH2-]C(=O)CC(N)COC(C)=O | 208.2
- CC(=O)[CH]C(N)COC(C)=O: CC(=O)[CH-]C(N)COC(C)=O | 215.1
- CC(=O)CC([NH])COC(C)=O: CC(=O)CC([NH-])COC(C)=O | 149.7
- [CH2]C(=O)OCC(N)CC(C)=O: [CH2-]C(=O)OCC(N)CC(C)=O | 202.0
- [S]C1COC(c2ccccc2)C1: [S-]C1COC(c2ccccc2)C1 | 237.0
- [CH2]S(=O)(=O)c1cccnc1C: [CH2-]S(=O)(=O)c1cccnc1C | 249.3
- [O]Cc1ccncc1: [O-]Cc1ccncc1 | 232.7
- COC(=O)[CH]C(=O)OC(C)Cc1ccc(F)cc1: COC(=O)[CH-]C(=O)OC(C)Cc1ccc(F)cc1 | 282.1